Vibrations (computed, isolated molecules, harmonic):

COC[C@@H](CO)CC(=O)OC, C7H14O4:

Vibrational wavenumbers, cm⁻¹: 31, 56, 78, 89, 108, 152, 166, 174, 211, 235, 252, 309, 348, 385, 436, 469, 530, 555, 634, 799, 857, 916, 925, 928, 989, 1023, 1062, 1099, 1121, 1150, 1161, 1185, 1190, 1212, 1221, 1235, 1242, 1270, 1300, 1307, 1364, 1384, 1407, 1441, 1468, 1477, 1486, 1491, 1496, 1500, 1507, 1511, 1516, 1530, 1787, 2973, 2992, 3007, 3039, 3060, 3066, 3067, 3074, 3088, 3133, 3145, 3149, 3183, 3768
Zero-point energy: 5.859 eV
Entropy at 298.15 K (vibrations below 60 cm^-1 counted as 60): 474.1 J/(mol K)
Rotational constants (GHz): 1.716, 0.605, 0.525

OCCc1nccnc1/C(S)=C/[C@@H]1CCCC[C@@]1(Cl)B(O)O, C14H20BClN2O3S:

Vibrational wavenumbers, cm⁻¹: 34, 37, 50, 58, 84, 92, 106, 119, 125, 153, 156, 166, 177, 198, 208, 233, 247, 259, 287, 303, 319, 331, 366, 376, 388, 430, 439, 461, 474, 499, 515, 538, 559, 571, 593, 596, 614, 633, 678, 694, 785, 792, 808, 815, 847, 859, 874, 890, 893, 896, 912, 939, 968, 982, 988, 1003, 1012, 1036, 1040, 1065, 1083, 1088, 1099, 1106, 1110, 1134, 1149, 1156, 1168, 1184, 1221, 1232, 1268, 1275, 1281, 1287, 1302, 1311, 1315, 1328, 1366, 1371, 1376, 1379, 1383, 1393, 1398, 1437, 1442, 1448, 1477, 1479, 1481, 1487, 1493, 1505, 1524, 1584, 1601, 1678, 2702, 3003, 3017, 3036, 3038, 3040, 3042, 3058, 3075, 3084, 3089, 3092, 3093, 3142, 3173, 3176, 3194, 3647, 3848, 3852
Zero-point energy: 9.198 eV
Entropy at 298.15 K (vibrations below 60 cm^-1 counted as 60): 641.6 J/(mol K)
Rotational constants (GHz): 0.374, 0.178, 0.148

OCCc1nccnc1/C(S)=C\[C@@H]1CCCC[C@]1(Cl)B(O)O, C14H20BClN2O3S:

Vibrational wavenumbers, cm⁻¹: 19, 37, 44, 59, 66, 71, 76, 91, 122, 134, 138, 159, 190, 196, 209, 222, 250, 269, 287, 312, 330, 365, 374, 377, 409, 419, 433, 445, 483, 490, 506, 521, 545, 568, 575, 607, 613, 632, 641, 682, 714, 787, 801, 831, 837, 851, 875, 884, 890, 907, 915, 943, 968, 971, 990, 994, 1020, 1035, 1038, 1046, 1066, 1076, 1079, 1085, 1097, 1134, 1143, 1157, 1170, 1191, 1214, 1216, 1247, 1251, 1285, 1292, 1302, 1320, 1328, 1356, 1366, 1376, 1389, 1394, 1395, 1399, 1402, 1408, 1435, 1444, 1481, 1485, 1490, 1490, 1498, 1509, 1512, 1580, 1602, 1676, 2638, 3030, 3040, 3041, 3042, 3056, 3062, 3070, 3079, 3086, 3092, 3094, 3109, 3124, 3160, 3176, 3194, 3821, 3839, 3846
Zero-point energy: 9.187 eV
Entropy at 298.15 K (vibrations below 60 cm^-1 counted as 60): 652.4 J/(mol K)
Rotational constants (GHz): 0.371, 0.170, 0.168

O=C(O)C=C=CCCF, C6H7FO2:

Vibrational wavenumbers, cm⁻¹: 30, 51, 86, 123, 161, 220, 308, 376, 474, 508, 570, 593, 642, 696, 824, 831, 893, 903, 908, 1052, 1084, 1108, 1136, 1204, 1229, 1270, 1298, 1364, 1388, 1422, 1450, 1476, 1522, 1798, 2022, 3053, 3062, 3107, 3123, 3166, 3199, 3781
Zero-point energy: 3.317 eV
Entropy at 298.15 K (vibrations below 60 cm^-1 counted as 60): 406.8 J/(mol K)
Rotational constants (GHz): 4.110, 0.630, 0.581

CC(C)N[C@@H](C(=O)O)c1ccc(Cl)cc1, C11H14ClNO2:

Vibrational wavenumbers, cm⁻¹: 34, 41, 47, 54, 79, 122, 151, 214, 232, 251, 272, 283, 333, 337, 356, 415, 419, 446, 491, 511, 557, 591, 635, 649, 666, 722, 758, 792, 830, 844, 856, 880, 934, 948, 970, 972, 989, 1010, 1035, 1115, 1118, 1130, 1170, 1174, 1191, 1195, 1223, 1235, 1268, 1306, 1317, 1352, 1365, 1387, 1395, 1412, 1422, 1438, 1486, 1493, 1503, 1514, 1522, 1529, 1625, 1644, 1812, 2926, 2959, 3035, 3038, 3112, 3117, 3118, 3125, 3180, 3201, 3213, 3215, 3527, 3771
Zero-point energy: 6.423 eV
Entropy at 298.15 K (vibrations below 60 cm^-1 counted as 60): 518.1 J/(mol K)
Rotational constants (GHz): 0.808, 0.298, 0.245